# Conformers, calculated (isolated molecules, atoms numbered as in the SMILES, hydrogens last, ±0.4 kJ/mol)

## O=[N+]([O-])C/C=C\c1cccc(Br)c1

conformer	shape	ΔE (kJ/mol)
1	O1-N2-C4-C5 94°; N2-C4-C5-C6 -113°; C5-C6-C7-C8 44°	0.0
2	O1-N2-C4-C5 -86°; N2-C4-C5-C6 -112°; C5-C6-C7-C8 -138°	1.0
3	O1-N2-C4-C5 56°; N2-C4-C5-C6 136°; C5-C6-C7-C8 42°	4.4

## N#CC/C=C/[C@H]1C[C@@H]1C1CCC1

conformer	shape	ΔE (kJ/mol)
1	C2-C3-C4-C5 1°; C4-C5-C6-C7 19°; C7-C8-C9-C10 -161°	0.0
2	C2-C3-C4-C5 -122°; C4-C5-C6-C7 -92°; C7-C8-C9-C10 -165°	2.9
3	C2-C3-C4-C5 120°; C4-C5-C6-C7 13°; C7-C8-C9-C10 -140°	3.9
4	C2-C3-C4-C5 -124°; C4-C5-C6-C7 -33°; C7-C8-C9-C10 -34°	6.4
5	C2-C3-C4-C5 -122°; C4-C5-C6-C7 -29°; C7-C8-C9-C10 97°	7.9

## N#CC/C=C\[C@H]1C[C@H]1C1CCC1

conformer	shape	ΔE (kJ/mol)
1	C2-C3-C4-C5 -117°; C4-C5-C6-C7 -163°; C7-C8-C9-C10 158°	0.0
2	C2-C3-C4-C5 -109°; C4-C5-C6-C7 48°; C7-C8-C9-C10 -93°	0.6
3	C2-C3-C4-C5 119°; C4-C5-C6-C7 -145°; C7-C8-C9-C10 -79°	2.9
4	C2-C3-C4-C5 115°; C4-C5-C6-C7 64°; C7-C8-C9-C10 162°	3.0
5	C2-C3-C4-C5 127°; C4-C5-C6-C7 -171°; C7-C8-C9-C10 162°	3.1